Computed electron affinities of radicals (isolated molecules, 298.15 K, machine-learned potential, ±0.8 kcal/mol)

| radical | anion | electron affinity (kcal/mol) |
| --- | --- | --- |
| CP(C)c1cc2ccc(N[NH])c(C(C)(C)C)c2[nH]1 | CP(C)c1cc2ccc(N[NH-])c(C(C)(C)C)c2[nH]1 | 16.7 |
| CP(C)c1cc2ccc([N]N)c(C(C)(C)C)c2[nH]1 | CP(C)c1cc2ccc([N-]N)c(C(C)(C)C)c2[nH]1 | 30.6 |
| CP(C)c1cc(S)c2c([N]C(CN)c3cnc(N)o3)c[nH]c2c1 | CP(C)c1cc(S)c2c([N-]C(CN)c3cnc(N)o3)c[nH]c2c1 | 37.5 |
| CP(C)c1cc(S)c2c(NC(CN)c3cnc([NH])o3)c[nH]c2c1 | CP(C)c1cc(S)c2c(NC(CN)c3cnc([NH-])o3)c[nH]c2c1 | 49.4 |
| CP(C)c1cc([N]COC(C)(C)C)no1 | CP(C)c1cc([N-]COC(C)(C)C)no1 | 51.4 |
| CP(C)c1cc(S)c2c(c1)[N]C=C2NC(CN)c1cnc(N)o1 | CP(C)c1cc(S)c2c(NC(CN)c3cnc(N)o3)c[n-]c2c1 | 53.5 |
| CP(C)c1cc(S(=O)(=O)Nc2cccc(Br)c2)ccc1CC[O] | CP(C)c1cc(S(=O)(=O)Nc2cccc(Br)c2)ccc1CC[O-] | 56.4 |
| CP(C)C1=C[N]C=C1 | CP(C)c1cc[n-]c1 | 56.8 |
| CP(C)C1=Cc2ccc(NN)c(C(C)(C)C)c2[N]1 | CP(C)c1cc2ccc(NN)c(C(C)(C)C)c2[n-]1 | 58.6 |
| CP(C)c1cc([S])c2c(NC(CN)c3cnc(N)o3)c[nH]c2c1 | CP(C)c1cc([S-])c2c(NC(CN)c3cnc(N)o3)c[nH]c2c1 | 62.4 |
| CP(C)c1cc(S(=O)(=O)[N]c2cccc(Br)c2)ccc1CCO | CP(C)c1cc(S(=O)(=O)[N-]c2cccc(Br)c2)ccc1CCO | 82.7 |